**Bonds broken and formed, computed (gas phase, 298.15 K, bond dissociation enthalpies in kJ/mol, ±2 kJ/mol)**

Nc1cccc(CCCl)c1 + hydrogen peroxide, OO → OCCCl + Nc1cccc(O)c1; broken C-C in Nc1cccc(CCCl)c1 429.7, O-O in hydrogen peroxide, OO 209.5; formed C-O in OCCCl 396.9, C-O in Nc1cccc(O)c1 466.8; ΔH 639.2 - 863.7 = -224.5 kJ/mol